Computed isomers (isolated molecules, 298.15 K):

C10H16O (±0.9 kJ/mol):

| isomer | enthalpy above the lowest of these (kJ/mol) |
| --- | --- |
| C=C(C)[C@H]1CCC=C[C@@H]1CO | 0.0 |
| C=C(C)[C@H]1CCC=C[C@H]1CO | 1.8 |

C3H5N3OS (±1.5 kJ/mol):

| isomer | enthalpy above the lowest of these (kJ/mol) |
| --- | --- |
| Nc1nc(CO)ns1 | 0.0 |
| NNc1scnc1O | 139.3 |

C9H14F2OS (±1 kJ/mol):

| isomer | enthalpy above the lowest of these (kJ/mol) |
| --- | --- |
| FC(F)[C@H]1O[C@@H]2CCCCC[C@@H]2S1 | 6.6 |
| FC(F)[C@H]1O[C@H]2CCCCC[C@H]2S1 | 0.0 |
| FC(F)[C@H]1O[C@@H]2CCCCC[C@H]2S1 | 6.4 |
| FC(F)[C@H]1O[C@H]2CCCCC[C@@H]2S1 | 5.4 |

C12H14N2O3 (±1.1 kJ/mol):

| isomer | enthalpy above the lowest of these (kJ/mol) |
| --- | --- |
| C=CO[C@H](/C=C/c1ccc([N+](=O)[O-])cc1)CN | 0.0 |
| C=CO[C@H](/C=C\c1ccc([N+](=O)[O-])cc1)CN | 10.6 |

C11H11NO (±2 kJ/mol):

| isomer | enthalpy above the lowest of these (kJ/mol) |
| --- | --- |
| CC(=O)c1cccc(CCC#N)c1 | 0.0 |
| N#CCc1cccc(C[C@H]2CO2)c1 | 131.6 |
| C#CCCc1cccc(C(N)=O)c1 | 95.5 |
| C#Cc1cccc(CNC(C)=O)c1 | 107.9 |
| CC(=O)CCc1cccc(C#N)c1 | 2.9 |
| C#Cc1cccc(CCC(N)=O)c1 | 87.1 |

C5H7F3N2O3 (±2 kJ/mol):

| isomer | enthalpy above the lowest of these (kJ/mol) |
| --- | --- |
| N[C@H](C=O)C(=O)NCOC(F)(F)F | 102.6 |
| N[C@H](C(=O)O)C(=O)NCC(F)(F)F | 0.0 |

C9H19Br (±1.9 kJ/mol):

| isomer | enthalpy above the lowest of these (kJ/mol) |
| --- | --- |
| CC(C)(C)CCCCCBr | 13.0 |
| CC(C)[C@H](Br)CC(C)(C)C | 2.8 |
| CC[C@H](Br)CCC(C)(C)C | 0.0 |
| CCC[C@H](Br)CCC(C)C | 9.2 |

C14H24ClNO3Si (±1.3 kJ/mol):

| isomer | enthalpy above the lowest of these (kJ/mol) |
| --- | --- |
| CC(=O)C[Si](C)(C)[C@H]1C[C@@](Cl)(C(C)=O)C[C@H]1NC(C)=O | 3.9 |
| CC(=O)C[Si](C)(C)[C@H]1C[C@@](Cl)(C(C)=O)C[C@@H]1NC(C)=O | 0.0 |
| CC(=O)C[Si](C)(C)[C@H]1C[C@](Cl)(C(C)=O)C[C@@H]1NC(C)=O | 0.6 |
| CC(=O)C[Si](C)(C)[C@H]1C[C@](Cl)(C(C)=O)C[C@H]1NC(C)=O | 10.2 |